# Geometry and vibrations of CCc1c(C(=O)Oc2nc[nH]n2)nnc2ccnnc12, C11H9N7O2 (calculated, gas phase, Å, at the energy minimum)

Harmonic vibrations (cm^-1): 22, 35, 49, 63, 81, 95, 116, 164, 181, 213, 219, 249, 306, 323, 362, 410, 421, 469, 494, 507, 544, 549, 573, 616, 635, 680, 703, 722, 730, 769, 792, 800, 845, 869, 871, 883, 906, 929, 986, 993, 1001, 1017, 1020, 1061, 1083, 1104, 1111, 1138, 1185, 1189, 1215, 1269, 1297, 1301, 1308, 1315, 1351, 1364, 1372, 1406, 1439, 1488, 1490, 1496, 1500, 1508, 1516, 1567, 1585, 1608, 1624, 1811, 3049, 3085, 3126, 3135, 3148, 3209, 3223, 3275, 3680
Zero-point energy: 549 kJ/mol
Entropy at 298.15 K (vibrations below 60 cm^-1 counted as 60): 541.4 J/(mol K)
Rotational constants (GHz): 0.967, 0.174, 0.155

29
CCc1c(C(=O)Oc2nc[nH]n2)nnc2ccnnc12 C11H9N7O2
C 0.3827 -2.9274 -0.1351
C 1.2378 -1.6603 -0.2043
C 0.4942 -0.5451 -0.8729
C -0.2330 0.4363 -0.2275
C -0.3558 0.4505 1.2609
O -0.3816 -0.5272 1.9529
O -0.4163 1.7190 1.7396
C -0.5924 1.8135 3.0869
N -1.8094 1.7303 3.6620
C -1.5184 1.9247 4.9331
N -0.1981 2.1135 5.0805
N 0.4270 2.0440 3.8833
N -0.9172 1.4444 -0.8509
N -0.9432 1.5335 -2.1383
C -0.2482 0.6079 -2.8674
C -0.2516 0.6892 -4.2673
C 0.4633 -0.2639 -4.9394
N 1.1640 -1.2611 -4.3253
N 1.1775 -1.3488 -3.0309
C 0.4831 -0.4358 -2.2871
H 0.9459 -3.7261 0.3435
H -0.5187 -2.7469 0.4462
H 0.1062 -3.2573 -1.1352
H 2.1340 -1.8623 -0.7873
H 1.5276 -1.3608 0.7988
H -2.2152 1.9376 5.7522
H 0.3335 2.2885 5.9130
H -0.7980 1.4757 -4.7666
H 0.5203 -0.2857 -6.0173